**Bond lengths and angles, calculated (gas phase, atoms numbered as in the SMILES, hydrogens last)**

CCC/C=C\c1cccc(C2CC2)c1

bond,length (Å)
C1-C2,1.521
C2-C3,1.529
C3-C4,1.497
C4=C5,1.341
C5-C6,1.473
C6:C7,1.399
C7:C8,1.387
C8:C9,1.391
C9:C10,1.394
C10-C11,1.483
C11-C12,1.509
C12-C13,1.497
C10:C14,1.396
C14:C6,1.395
C13-C11,1.508

angle,value (degrees)
C1-C2-C3,112.1
C2-C3-C4,113.1
C3-C4-C5,127.6
C4-C5-C6,127.4
C5-C6-C7,119.2
C5-C6-C14,122.2
C7-C6-C14,118.6
C6-C7-C8,120.3
C7-C8-C9,120.3
C8-C9-C10,120.5
C9-C10-C11,119.9
C9-C10-C14,118.5
C11-C10-C14,121.6
C10-C11-C12,120.4

Cc1ccc(C/N=C\S)cc1

bond,length (Å)
C1-C2,1.503
C2:C3,1.395
C3:C4,1.388
C4:C5,1.394
C5-C6,1.507
C6-N7,1.452
N7=C8,1.264
C8-S9,1.774
C5:C10,1.390
C10:C11,1.392
C11:C2,1.392

angle,value (degrees)
C1-C2-C3,120.8
C1-C2-C11,121.2
C3-C2-C11,118.0
C2-C3-C4,120.9
C3-C4-C5,120.8
C4-C5-C6,119.3
C4-C5-C10,118.7
C6-C5-C10,122.0
C5-C6-N7,112.8
C6-N7-C8,117.5
N7-C8-S9,124.9
C5-C10-C11,120.3
C10-C11-C2,121.3

CO[C@@H](N)OB(OCOc1ccnnn1)c1cccc(Br)n1

bond,length (Å)
C1-O2,1.417
O2-C3,1.395
C3-N4,1.424
C3-O5,1.414
O5-B6,1.362
B6-O7,1.377
O7-C8,1.385
C8-O9,1.437
O9-C10,1.334
C10:C11,1.392
C11:C12,1.369
C12:N13,1.350
N13:N14,1.305
N14:N15,1.330
B6-C16,1.573
C16:C17,1.393
C17:C18,1.390
C18:C19,1.386
C19:C20,1.391
C20-Br21,1.899
C20:N22,1.314
N15:C10,1.325
N22:C16,1.354

angle,value (degrees)
C1-O2-C3,112.3
O2-C3-N4,110.3
O2-C3-O5,105.8
N4-C3-O5,111.4
C3-O5-B6,120.0
O5-B6-O7,118.2
O5-B6-C16,116.7
O7-B6-C16,124.5
B6-O7-C8,121.3
O7-C8-O9,109.1
C8-O9-C10,116.0
O9-C10-C11,119.0
O9-C10-N15,119.3
C11-C10-N15,121.7

C[S@@](=O)CC(=O)SCc1ccc([N+](=O)[O-])cc1

bond,length (Å)
C1-S2,1.797
S2=O3,1.477
S2-C4,1.840
C4-C5,1.500
C5=O6,1.212
C5-S7,1.762
S7-C8,1.812
C8-C9,1.503
C9:C10,1.394
C10:C11,1.389
C11:C12,1.385
C12-N13,1.468
N13=O14,1.222
N13-O15,1.222
C12:C16,1.387
C16:C17,1.386
C17:C9,1.397

angle,value (degrees)
C1-S2-O3,106.9
C1-S2-C4,98.0
O3-S2-C4,107.8
S2-C4-C5,112.9
C4-C5-O6,122.6
C4-C5-S7,113.8
O6-C5-S7,123.5
C5-S7-C8,98.2
S7-C8-C9,111.8
C8-C9-C10,120.2
C8-C9-C17,120.4
C10-C9-C17,119.4
C9-C10-C11,120.7
C10-C11-C12,118.5